**Computed proton affinities (gas phase, 298.15 K, ±2 kJ/mol)**

O=Cc1ccc(F)cc1

ion formed: atom; proton affinity (kJ/mol)
[OH+]=Cc1ccc(F)cc1: O; 830

COCN(CO)C(=O)O

COCN(CO)C(O)=[OH+]: O; 862
C[OH+]CN(CO)C(=O)O: O; 843
COCN(C[OH2+])C(=O)O: O; 835

COc1c(S(N)(=O)=O)cnc(C(=O)O)c1C(Cl)(C#N)N[Si](C)(C)C

COc1c(S(N)(=O)=O)cnc(C(=O)O)c1C(Cl)(C#N)[NH2+][Si](C)(C)C: N; 897
COc1c(S(N)(=O)=O)c[nH+]c(C(=O)O)c1C(Cl)(C#N)N[Si](C)(C)C: N; 880
COc1c(S(N)(=O)=O)cnc(C(=O)O)c1C(Cl)(C#[NH+])N[Si](C)(C)C: N; 793
COc1c(S(N)(=O)=[OH+])cnc(C(=O)O)c1C(Cl)(C#N)N[Si](C)(C)C: O; 780

(4-methoxyphenyl)cyclobutane (COc1ccc(C2CCC2)cc1)

C[OH+]c1ccc(C2CCC2)cc1: O; 798

CS(=O)C=N

CS(=O)C=[NH2+]: N; 867
CS(=[OH+])C=N: O; 851